# Computed deprotonation enthalpies (gas phase, 298.15 K, ±0.5 kcal/mol)

## NC(CC=O)CC(=O)O

ion formed	atom	deprotonation enthalpy (kcal/mol)
NC(CC=O)CC(=O)[O-]	O	338.6
NC([CH-]C=O)CC(=O)O	C	345.4
NC([CH-]C(=O)O)CC=O	C	358.4

## NC(CC=O)c1ccccc1

ion formed	atom	deprotonation enthalpy (kcal/mol)
NC([CH-]C=O)c1ccccc1	C	357.0
[NH-]C(CC=O)c1ccccc1	N	379.6

## NC(CCC(=O)O)c1ccc(C(F)(F)F)cc1

ion formed	atom	deprotonation enthalpy (kcal/mol)
NC(CCC(=O)[O-])c1ccc(C(F)(F)F)cc1	O	335.9
NC(C[CH-]C(=O)O)c1ccc(C(F)(F)F)cc1	C	356.9

## NC(CCCO)C1CCC1

ion formed	atom	deprotonation enthalpy (kcal/mol)
NC(CCC[O-])C1CCC1	O	367.4

## NC(CCF)C(F)(F)F

ion formed	atom	deprotonation enthalpy (kcal/mol)
[NH-]C(CCF)C(F)(F)F	N	375.6

## NC(CCO)CC1CC1

ion formed	atom	deprotonation enthalpy (kcal/mol)
NC(CC[O-])CC1CC1	O	371.2
[NH-]C(CCO)CC1CC1	N	379.7